**Electron affinities of radicals, calculated (gas phase, 298.15 K, machine-learned potential, ±2 kJ/mol)**

| radical | anion | electron affinity (kJ/mol) |
| --- | --- | --- |
| Cc1cccc(CCC[NH])c1 | Cc1cccc(CCC[NH-])c1 | 92.3 |